Molecules relaxed and distorted: computed positions (Å); atoms in the order of the SMILES, hydrogens last

**O/N=C(\CCCl)Oc1ccccc1**

Relaxed:
Positions:
O1 -0.712 -2.829 -1.176
N2 -0.370 -1.480 -0.954
C3 0.389 -1.361 0.061
C4 0.905 -2.432 0.963
C5 0.678 -2.101 2.425
Cl6 -1.065 -1.909 2.770
O7 0.831 -0.129 0.419
C8 0.256 0.968 -0.221
C9 0.983 1.628 -1.195
C10 0.441 2.767 -1.783
C11 -0.811 3.225 -1.393
C12 -1.526 2.547 -0.410
C13 -0.993 1.411 0.186
H14 -1.309 -2.754 -1.923
H15 1.982 -2.532 0.801
H16 0.431 -3.373 0.701
H17 1.037 -2.902 3.062
H18 1.153 -1.167 2.702
H19 1.955 1.251 -1.482
H20 1.000 3.292 -2.544
H21 -1.231 4.108 -1.854
H22 -2.498 2.905 -0.102
H23 -1.527 0.865 0.950

159.6 kJ/mol higher:
Positions:
O1 -0.716 -2.842 -1.134
N2 -0.404 -1.558 -0.937
C3 0.430 -1.372 0.056
C4 0.991 -2.395 0.977
C5 0.759 -2.141 2.480
Cl6 -1.056 -1.876 2.773
O7 0.844 -0.129 0.326
C8 0.275 1.041 -0.219
C9 0.951 1.674 -1.212
C10 0.466 2.775 -1.731
C11 -0.848 3.258 -1.377
C12 -1.570 2.532 -0.441
C13 -0.952 1.355 0.205
H14 -1.274 -2.761 -1.923
H15 1.980 -2.553 0.824
H16 0.455 -3.392 0.745
H17 1.083 -2.815 3.067
H18 1.158 -1.191 2.624
H19 1.941 1.308 -1.481
H20 0.985 3.254 -2.528
H21 -1.252 4.126 -1.835
H22 -2.467 2.872 -0.115
H23 -1.554 0.930 0.959

**C=C/C=C\N(C)CCF**

Relaxed:
Positions:
C1 1.743 0.827 -3.153
C2 1.191 0.353 -2.026
C3 1.023 1.167 -0.837
C4 0.538 0.867 0.392
N5 0.155 -0.324 0.967
C6 0.210 -1.570 0.237
C7 -0.798 -0.236 2.052
C8 -2.227 0.007 1.617
F9 -2.701 -1.098 0.922
H10 2.103 1.846 -3.216
H11 1.843 0.207 -4.032
H12 0.844 -0.670 -2.023
H13 1.329 2.200 -0.947
H14 0.468 1.692 1.092
H15 -0.532 -1.636 -0.562
H16 0.026 -2.386 0.934
H17 1.205 -1.695 -0.186
H18 -0.755 -1.159 2.630
H19 -0.504 0.584 2.711
H20 -2.875 0.159 2.480
H21 -2.290 0.868 0.950

47.1 kJ/mol higher:
Positions:
C1 1.768 0.823 -3.173
C2 1.167 0.311 -2.067
C3 1.021 1.167 -0.806
C4 0.560 0.901 0.402
N5 0.163 -0.278 0.964
C6 0.226 -1.546 0.237
C7 -0.832 -0.212 2.067
C8 -2.250 -0.012 1.613
F9 -2.708 -1.095 0.855
H10 2.107 1.854 -3.215
H11 1.822 0.194 -4.043
H12 0.846 -0.642 -2.012
H13 1.325 2.201 -0.941
H14 0.471 1.682 1.089
H15 -0.557 -1.647 -0.525
H16 0.039 -2.420 0.922
H17 1.188 -1.682 -0.211
H18 -0.757 -1.147 2.681
H19 -0.470 0.584 2.712
H20 -2.839 0.155 2.501
H21 -2.307 0.843 0.928

**C=CC/C=C\C=C\C(F)F**

Relaxed:
Positions:
C1 -2.183 0.504 -2.247
C2 -0.991 1.061 -2.460
C3 0.321 0.532 -1.947
C4 0.242 -0.854 -1.390
C5 0.356 -1.212 -0.102
C6 0.560 -0.304 1.013
C7 0.715 -0.717 2.277
C8 0.917 0.241 3.390
F9 2.113 0.015 4.003
F10 -0.037 0.069 4.347
H11 -3.080 0.950 -2.647
H12 -2.290 -0.403 -1.668
H13 -0.932 1.975 -3.040
H14 0.723 1.233 -1.213
H15 1.037 0.534 -2.774
H16 0.064 -1.639 -2.117
H17 0.289 -2.264 0.148
H18 0.577 0.760 0.811
H19 0.705 -1.766 2.545
H20 0.893 1.284 3.071

37.5 kJ/mol higher:
Positions:
C1 -2.183 0.504 -2.247
C2 -0.991 1.061 -2.460
C3 0.321 0.532 -1.947
C4 0.242 -0.854 -1.390
C5 0.356 -1.212 -0.102
C6 0.560 -0.304 1.013
C7 0.715 -0.717 2.277
C8 0.917 0.241 3.390
F9 2.113 0.015 4.003
F10 -0.037 0.069 4.347
H11 -2.972 0.897 -2.598
H12 -2.290 -0.403 -1.668
H13 -0.932 1.975 -3.040
H14 0.723 1.233 -1.213
H15 1.037 0.534 -2.774
H16 0.064 -1.639 -2.117
H17 0.289 -2.264 0.148
H18 0.577 0.760 0.811
H19 0.705 -1.766 2.545
H20 0.893 1.284 3.071

**C=C[C@H](C=O)C[C@H](C=C)c1ccccc1**

Relaxed:
Positions:
C1 2.464 -2.856 0.681
C2 2.593 -1.589 0.288
C3 1.492 -0.781 -0.345
C4 1.866 -0.599 -1.802
O5 2.200 0.448 -2.302
C6 1.271 0.538 0.387
C7 0.106 1.368 -0.161
C8 -0.139 2.627 0.628
C9 0.537 3.040 1.699
C10 -1.165 0.546 -0.244
C11 -1.819 0.134 0.918
C12 -2.954 -0.663 0.847
C13 -3.456 -1.057 -0.391
C14 -2.818 -0.646 -1.554
C15 -1.678 0.151 -1.478
H16 3.290 -3.392 1.125
H17 1.525 -3.384 0.575
H18 3.545 -1.082 0.409
H19 0.580 -1.386 -0.331
H20 1.851 -1.528 -2.399
H21 1.090 0.309 1.440
H22 2.185 1.133 0.334
H23 0.362 1.671 -1.179
H24 -0.961 3.234 0.265
H25 1.366 2.480 2.111
H26 0.276 3.965 2.191
H27 -1.437 0.446 1.881
H28 -3.451 -0.977 1.755
H29 -4.341 -1.677 -0.446
H30 -3.203 -0.943 -2.519
H31 -1.180 0.469 -2.386

22.9 kJ/mol higher:
Positions:
C1 2.464 -2.856 0.681
C2 2.593 -1.589 0.288
C3 1.492 -0.781 -0.345
C4 1.866 -0.599 -1.802
O5 2.200 0.448 -2.302
C6 1.344 0.585 0.383
C7 0.106 1.368 -0.161
C8 -0.139 2.627 0.628
C9 0.537 3.040 1.699
C10 -1.165 0.546 -0.244
C11 -1.819 0.134 0.918
C12 -2.954 -0.663 0.847
C13 -3.456 -1.057 -0.391
C14 -2.818 -0.646 -1.554
C15 -1.678 0.151 -1.478
H16 3.290 -3.392 1.125
H17 1.525 -3.384 0.575
H18 3.545 -1.082 0.409
H19 0.580 -1.386 -0.331
H20 1.851 -1.528 -2.399
H21 1.090 0.309 1.440
H22 2.185 1.133 0.334
H23 0.362 1.671 -1.179
H24 -0.961 3.234 0.265
H25 1.366 2.480 2.111
H26 0.276 3.965 2.191
H27 -1.437 0.446 1.881
H28 -3.451 -0.977 1.755
H29 -4.341 -1.677 -0.446
H30 -3.203 -0.943 -2.519
H31 -1.180 0.469 -2.386

**C=C/C=C(/CC)C(=O)Cl**

131.0 kJ/mol higher:
Positions:
C1 0.002 -3.028 1.544
C2 0.259 -1.854 1.217
C3 -0.302 -0.876 0.457
C4 -0.016 0.404 0.136
C5 -0.918 1.220 -0.746
C6 -0.242 1.638 -2.050
C7 1.224 1.020 0.665
O8 2.268 0.495 0.876
Cl9 1.043 2.768 1.040
H10 -0.917 -3.389 1.101
H11 0.549 -3.707 2.179
H12 1.370 -1.445 1.745
H13 -1.231 -1.274 0.060
H14 -1.257 2.105 -0.208
H15 -1.801 0.619 -0.964
H16 -0.928 2.212 -2.669
H17 0.631 2.260 -1.857
H18 0.081 0.765 -2.614

Relaxed:
Positions:
C1 0.002 -3.028 1.544
C2 0.444 -1.786 1.306
C3 -0.302 -0.876 0.457
C4 -0.016 0.404 0.136
C5 -0.918 1.220 -0.746
C6 -0.242 1.638 -2.050
C7 1.224 1.020 0.665
O8 2.268 0.495 0.876
Cl9 1.043 2.768 1.040
H10 -0.917 -3.389 1.101
H11 0.549 -3.707 2.179
H12 1.370 -1.445 1.745
H13 -1.231 -1.274 0.060
H14 -1.257 2.105 -0.208
H15 -1.801 0.619 -0.964
H16 -0.928 2.212 -2.669
H17 0.631 2.260 -1.857
H18 0.081 0.765 -2.614

**C#CC/C=C\[C@H](O)c1ccc(OC)cc1**

382.4 kJ/mol higher:
Positions:
C1 3.703 1.407 1.987
C2 2.693 1.240 2.650
C3 1.540 1.060 3.408
C4 0.910 -0.366 3.028
C5 -0.132 -0.713 2.399
C6 -0.900 0.231 1.492
O7 -2.402 -0.002 1.895
C8 -0.729 0.013 0.039
C9 0.411 0.275 -0.430
C10 0.711 0.002 -1.782
C11 -0.320 -0.333 -2.493
O12 0.095 -0.508 -3.926
C13 -0.967 -0.874 -4.930
C14 -1.532 -0.474 -2.042
C15 -1.803 -0.438 -0.698
H16 4.665 1.483 1.696
H17 1.474 1.167 4.474
H18 0.744 1.690 3.048
H19 1.430 -1.086 3.563
H20 -0.492 -1.723 2.322
H21 -0.685 1.303 1.803
H22 -2.646 0.085 2.905
H23 1.301 0.513 0.304
H24 1.567 0.363 -2.291
H25 -0.518 -0.999 -5.831
H26 -1.461 -1.795 -4.609
H27 -1.865 -0.118 -4.850
H28 -2.424 -0.863 -2.709
H29 -2.863 -0.633 -0.486

Relaxed:
Positions:
C1 3.741 1.388 2.095
C2 2.698 1.246 2.683
C3 1.425 1.044 3.378
C4 0.892 -0.347 3.154
C5 -0.143 -0.686 2.381
C6 -1.006 0.237 1.573
O7 -2.380 -0.002 1.856
C8 -0.779 0.024 0.094
C9 0.496 0.245 -0.438
C10 0.740 0.068 -1.787
C11 -0.291 -0.337 -2.637
O12 0.048 -0.488 -3.946
C13 -0.983 -0.878 -4.830
C14 -1.562 -0.560 -2.121
C15 -1.796 -0.377 -0.755
H16 4.660 1.522 1.581
H17 1.582 1.205 4.446
H18 0.716 1.800 3.044
H19 1.443 -1.136 3.653
H20 -0.406 -1.734 2.287
H21 -0.767 1.279 1.805
H22 -2.492 0.058 2.806
H23 1.308 0.551 0.211
H24 1.722 0.234 -2.206
H25 -0.530 -0.935 -5.814
H26 -1.390 -1.853 -4.559
H27 -1.789 -0.142 -4.843
H28 -2.375 -0.876 -2.757
H29 -2.785 -0.548 -0.358